Computed conformers (gas phase, atoms numbered as in the SMILES, hydrogens last, machine-learned potential, ±0.1 kcal/mol)

CS(=O)(=O)[C@H]1CC[C@@H](Cc2ccccc2)CC1

conformer  shape                                                                                          relative energy (kcal/mol)
1          C1-S2-C5-C6 63°; C7-C8-C9-C10 -61°; C8-C9-C10-C11 108°; S2 on C5 equatorial; C9 on C8 axial    0.00
2          C1-S2-C5-C6 176°; C7-C8-C9-C10 -61°; C8-C9-C10-C11 105°; S2 on C5 equatorial; C9 on C8 axial   0.07
3          C1-S2-C5-C6 62°; C7-C8-C9-C10 -177°; C8-C9-C10-C11 -106°; S2 on C5 equatorial; C9 on C8 axial  0.07
4          C1-S2-C5-C6 68°; C7-C8-C9-C10 -175°; C8-C9-C10-C11 76°; S2 on C5 axial; C9 on C8 equatorial    0.43
5          C1-S2-C5-C6 -64°; C7-C8-C9-C10 65°; C8-C9-C10-C11 91°; S2 on C5 equatorial; C9 on C8 axial     2.19

CS(=O)(=O)[C@H]1CC[C@H](Cc2ccccc2)CC1

conformer  shape                                                                                              relative energy (kcal/mol)
1          C1-S2-C5-C6 62°; C7-C8-C9-C10 61°; C8-C9-C10-C11 72°; S2 on C5 equatorial; C9 on C8 equatorial     0.00
2          C1-S2-C5-C6 62°; C7-C8-C9-C10 174°; C8-C9-C10-C11 -73°; S2 on C5 equatorial; C9 on C8 equatorial   0.12
3          C1-S2-C5-C6 -64°; C7-C8-C9-C10 176°; C8-C9-C10-C11 -75°; S2 on C5 equatorial; C9 on C8 equatorial  0.24
4          C1-S2-C5-C6 171°; C7-C8-C9-C10 -64°; C8-C9-C10-C11 -90°; S2 on C5 equatorial; C9 on C8 equatorial  0.61
5          C1-S2-C5-C6 -64°; C7-C8-C9-C10 -62°; C8-C9-C10-C11 90°; S2 on C5 equatorial; C9 on C8 equatorial   0.92